Electron affinities of radicals (calculated, gas phase, 298.15 K, machine-learned potential, ±0.5 kcal/mol):

radical,anion,electron affinity (kcal/mol)
O=C([N]CF)NCF,O=C([N-]CF)NCF,73.8
COCC1CN1[CH]C#N,COCC1CN1[CH-]C#N,32.7